## Computed electron affinities of radicals (isolated molecules, 298.15 K, machine-learned potential, ±1.9 kJ/mol)

radical,anion,electron affinity (kJ/mol)
CN([CH]C#N)N=O,CN([CH-]C#N)N=O,203
COC[C](C)C(=O)O,COC[C-](C)C(=O)O,179
COCC(C)C([O])=O,COCC(C)C(=O)[O-],334
O=C1[CH]C([SiH3])CO1,O=C1[CH-]C([SiH3])CO1,183
[NH]CCSc1cnns1,[NH-]CCSc1cnns1,155
CO[CH]S(=O)(=O)NCF,CO[CH-]S(=O)(=O)NCF,182
COCS(=O)(=O)[N]CF,COCS(=O)(=O)[N-]CF,350